Bonds broken and formed (calculated, isolated molecules, 298.15 K, bond dissociation enthalpies in kcal/mol, from a machine-learned potential, ±0.6 kcal/mol):

C=CC(C=O)c1ccc(C)cc1 + ClCl (chlorine) → C=CC(C=O)c1ccc(Cl)cc1 + CCl (chloromethane): ΔH -19.5 kcal/mol
  broken: C-C in C=CC(C=O)c1ccc(C)cc1 103.2, Cl-Cl in ClCl (chlorine) 57.8
  formed: C-Cl in C=CC(C=O)c1ccc(Cl)cc1 96.9, C-Cl in CCl (chloromethane) 83.6

CS(=O)(=O)c1ccc(C(N)=O)cn1 + O (water) → CS(=O)(=O)c1ccc(C(=O)O)cn1 + N (ammonia): ΔH 0.5 kcal/mol
  broken: C-N in CS(=O)(=O)c1ccc(C(N)=O)cn1 99.6, O-H in O (water) 118.6
  formed: C-O in CS(=O)(=O)c1ccc(C(=O)O)cn1 110.5, N-H in N (ammonia) 107.2

O=C(O)c1cccc(NCCO)c1 + N (ammonia) → Nc1cccc(C(=O)O)c1 + NCCO (ethanolamine): ΔH 2.9 kcal/mol
  broken: C-N in O=C(O)c1cccc(NCCO)c1 100.7, N-H in N (ammonia) 107.2
  formed: C-N in Nc1cccc(C(=O)O)c1 104.7, N-H in NCCO (ethanolamine) 100.3